**Reaction energies (computed, isolated molecules, 298.15 K, ±0.05 eV)**

reaction: heat of reaction (eV), Gibbs energy of reaction (eV), log10 K
O=Cc1nocc1OC1CCc2cnnc(C(F)(F)F)c2CC1 + hydroxylamine (NO) -> ON=Cc1nocc1OC1CCc2cnnc(C(F)(F)F)c2CC1 + water (O): -0.539, -0.455, 7.7
O=Cc1nocc1OC1CCc2cnnc(C(F)(F)F)c2CC1 + nitric acid (O[N+](=O)[O-]) -> O=Cc1nocc1OC1CCc2c([N+](=O)[O-])nnc(C(F)(F)F)c2CC1 + water (O): -1.032, -0.973, 16.4